Enthalpies of homolysis, computed (gas phase, 298.15 K, some bonds left out, ±0.02 eV)

CS(=O)C=CCCl

{"bond": "C-S", "radicals_formed": "[CH3] + O=[S]C=CCCl", "enthalpy_of_homolysis_ev": 2.233}
{"bond": "C-S", "radicals_formed": "C[S]=O + [CH]=CCCl", "enthalpy_of_homolysis_ev": 2.836}
{"bond": "C-C", "radicals_formed": "[CH]=CS(C)=O + [CH2]Cl", "enthalpy_of_homolysis_ev": 4.295}
{"bond": "C-Cl", "radicals_formed": "[CH2]C=CS(C)=O + [Cl]", "enthalpy_of_homolysis_ev": 2.998}
{"bond": "C-H", "radicals_formed": "[CH2]S(=O)C=CCCl + [H]", "enthalpy_of_homolysis_ev": 4.437}
{"bond": "C-H", "radicals_formed": "CS(=O)[C]=CCCl + [H]", "enthalpy_of_homolysis_ev": 4.790}
{"bond": "C-H", "radicals_formed": "CS(=O)C=[C]CCl + [H]", "enthalpy_of_homolysis_ev": 4.717}
{"bond": "C-H", "radicals_formed": "CS(=O)C=C[CH]Cl + [H]", "enthalpy_of_homolysis_ev": 3.614}

COc1cscc1C

{"bond": "C-O", "radicals_formed": "[CH3] + Cc1cscc1[O]", "enthalpy_of_homolysis_ev": 2.605}
{"bond": "C-O", "radicals_formed": "C[O] + Cc1[c]csc1", "enthalpy_of_homolysis_ev": 4.478}
{"bond": "C-C", "radicals_formed": "COc1[c]csc1 + [CH3]", "enthalpy_of_homolysis_ev": 4.687}
{"bond": "C-H", "radicals_formed": "[CH2]Oc1cscc1C + [H]", "enthalpy_of_homolysis_ev": 4.253}
{"bond": "C-H", "radicals_formed": "COc1[c]scc1C + [H]", "enthalpy_of_homolysis_ev": 5.132}
{"bond": "C-H", "radicals_formed": "COc1cs[c]c1C + [H]", "enthalpy_of_homolysis_ev": 5.099}
{"bond": "C-H", "radicals_formed": "[CH2]c1cscc1OC + [H]", "enthalpy_of_homolysis_ev": 3.903}

CC(=S)OCF

{"bond": "C-C", "radicals_formed": "[CH3] + FCO[C]=S", "enthalpy_of_homolysis_ev": 3.956}
{"bond": "C-O", "radicals_formed": "C[C]=S + [O]CF", "enthalpy_of_homolysis_ev": 3.841}
{"bond": "C-O", "radicals_formed": "CC([O])=S + [CH2]F", "enthalpy_of_homolysis_ev": 2.931}
{"bond": "C-F", "radicals_formed": "[CH2]OC(C)=S + [F]", "enthalpy_of_homolysis_ev": 4.922}
{"bond": "C-H", "radicals_formed": "[CH2]C(=S)OCF + [H]", "enthalpy_of_homolysis_ev": 3.905}
{"bond": "C-H", "radicals_formed": "CC(=S)O[CH]F + [H]", "enthalpy_of_homolysis_ev": 4.362}

CCC(=O)SC

{"bond": "C-C", "radicals_formed": "[CH3] + [CH2]C(=O)SC", "enthalpy_of_homolysis_ev": 3.687}
{"bond": "C-C", "radicals_formed": "[CH2]C + CS[C]=O", "enthalpy_of_homolysis_ev": 3.582}
{"bond": "C-S", "radicals_formed": "CC[C]=O + C[S]", "enthalpy_of_homolysis_ev": 3.244}
{"bond": "C-S", "radicals_formed": "CCC(=O)[S] + [CH3]", "enthalpy_of_homolysis_ev": 3.353}
{"bond": "C-H", "radicals_formed": "[CH2]CC(=O)SC + [H]", "enthalpy_of_homolysis_ev": 4.414}
{"bond": "C-H", "radicals_formed": "C[CH]C(=O)SC + [H]", "enthalpy_of_homolysis_ev": 3.980}
{"bond": "C-H", "radicals_formed": "[CH2]SC(=O)CC + [H]", "enthalpy_of_homolysis_ev": 4.144}

C=CCC(Cl)CCC

{"bond": "C-C", "radicals_formed": "[CH]=C + [CH2]C(Cl)CCC", "enthalpy_of_homolysis_ev": 4.344}
{"bond": "C-C", "radicals_formed": "[CH2]C=C + CCC[CH]Cl", "enthalpy_of_homolysis_ev": 3.191}
{"bond": "C-Cl", "radicals_formed": "C=CC[CH]CCC + [Cl]", "enthalpy_of_homolysis_ev": 3.726}
{"bond": "C-C", "radicals_formed": "C=CC[CH]Cl + [CH2]CC", "enthalpy_of_homolysis_ev": 3.846}
{"bond": "C-C", "radicals_formed": "[CH2]C(Cl)CC=C + [CH2]C", "enthalpy_of_homolysis_ev": 3.851}
{"bond": "C-C", "radicals_formed": "[CH2]CC(Cl)CC=C + [CH3]", "enthalpy_of_homolysis_ev": 3.892}
{"bond": "C-H", "radicals_formed": "[CH]=CCC(Cl)CCC + [H]", "enthalpy_of_homolysis_ev": 4.814}
{"bond": "C-H", "radicals_formed": "C=[C]CC(Cl)CCC + [H]", "enthalpy_of_homolysis_ev": 4.684}
{"bond": "C-H", "radicals_formed": "C=C[CH]C(Cl)CCC + [H]", "enthalpy_of_homolysis_ev": 3.744}
{"bond": "C-H", "radicals_formed": "C=CC[C](Cl)CCC + [H]", "enthalpy_of_homolysis_ev": 4.195}
{"bond": "C-H", "radicals_formed": "C=CCC(Cl)[CH]CC + [H]", "enthalpy_of_homolysis_ev": 4.280}
{"bond": "C-H", "radicals_formed": "C=CCC(Cl)C[CH]C + [H]", "enthalpy_of_homolysis_ev": 4.295}
{"bond": "C-H", "radicals_formed": "[CH2]CCC(Cl)CC=C + [H]", "enthalpy_of_homolysis_ev": 4.393}

COC(=O)CC(C)N

{"bond": "C-O", "radicals_formed": "[CH3] + CC(N)CC([O])=O", "enthalpy_of_homolysis_ev": 3.828}
{"bond": "C-O", "radicals_formed": "C[O] + CC(N)C[C]=O", "enthalpy_of_homolysis_ev": 4.369}
{"bond": "C-C", "radicals_formed": "CO[C]=O + [CH2]C(C)N", "enthalpy_of_homolysis_ev": 4.158}
{"bond": "C-C", "radicals_formed": "[CH2]C(=O)OC + C[CH]N", "enthalpy_of_homolysis_ev": 3.503}
{"bond": "C-C", "radicals_formed": "COC(=O)C[CH]N + [CH3]", "enthalpy_of_homolysis_ev": 3.620}
{"bond": "C-N", "radicals_formed": "C[CH]CC(=O)OC + [NH2]", "enthalpy_of_homolysis_ev": 3.806}
{"bond": "C-H", "radicals_formed": "[CH2]OC(=O)CC(C)N + [H]", "enthalpy_of_homolysis_ev": 4.312}
{"bond": "C-H", "radicals_formed": "COC(=O)[CH]C(C)N + [H]", "enthalpy_of_homolysis_ev": 4.144}
{"bond": "C-H", "radicals_formed": "COC(=O)C[C](C)N + [H]", "enthalpy_of_homolysis_ev": 3.963}
{"bond": "C-H", "radicals_formed": "[CH2]C(N)CC(=O)OC + [H]", "enthalpy_of_homolysis_ev": 4.443}
{"bond": "N-H", "radicals_formed": "COC(=O)CC(C)[NH] + [H]", "enthalpy_of_homolysis_ev": 4.408}

COc1cc(S)on1

{"bond": "C-O", "radicals_formed": "[CH3] + [O]c1cc(S)on1", "enthalpy_of_homolysis_ev": 3.067}
{"bond": "C-S", "radicals_formed": "COc1c[c]on1 + [SH]", "enthalpy_of_homolysis_ev": 4.032}
{"bond": "C-H", "radicals_formed": "[CH2]Oc1cc(S)on1 + [H]", "enthalpy_of_homolysis_ev": 4.326}
{"bond": "S-H", "radicals_formed": "COc1cc([S])on1 + [H]", "enthalpy_of_homolysis_ev": 3.412}

CC(=O)CSCC=O

{"bond": "C-C", "radicals_formed": "[CH3] + O=[C]CSCC=O", "enthalpy_of_homolysis_ev": 3.670}
{"bond": "C-C", "radicals_formed": "C[C]=O + [CH2]SCC=O", "enthalpy_of_homolysis_ev": 3.317}
{"bond": "C-S", "radicals_formed": "[CH2]C(C)=O + O=CC[S]", "enthalpy_of_homolysis_ev": 2.992}
{"bond": "C-S", "radicals_formed": "CC(=O)C[S] + [CH2]C=O", "enthalpy_of_homolysis_ev": 2.943}
{"bond": "C-C", "radicals_formed": "[CH2]SCC(C)=O + [CH]=O", "enthalpy_of_homolysis_ev": 3.306}
{"bond": "C-H", "radicals_formed": "[CH2]C(=O)CSCC=O + [H]", "enthalpy_of_homolysis_ev": 4.196}
{"bond": "C-H", "radicals_formed": "CC(=O)[CH]SCC=O + [H]", "enthalpy_of_homolysis_ev": 3.788}
{"bond": "C-H", "radicals_formed": "CC(=O)CS[CH]C=O + [H]", "enthalpy_of_homolysis_ev": 3.633}
{"bond": "C-H", "radicals_formed": "CC(=O)CSC[C]=O + [H]", "enthalpy_of_homolysis_ev": 3.859}